# Bond lengths and angles, calculated (isolated molecules, atoms numbered as in the SMILES, hydrogens last)

## COC(=O)[C@H]1CC[C@H](CNc2cnc3ncccc3c2)[C@H](O)C1

bond: length (Å)
C1-O2: 1.432
O2-C3: 1.344
C3=O4: 1.206
C3-C5: 1.506
C5-C6: 1.534
C6-C7: 1.523
C7-C8: 1.525
C8-C9: 1.527
C9-N10: 1.447
N10-C11: 1.379
C11:C12: 1.430
C12:N13: 1.303
N13:C14: 1.365
C14:N15: 1.354
N15:C16: 1.315
C16:C17: 1.411
C17:C18: 1.369
C18:C19: 1.412
C19:C20: 1.415
C8-C21: 1.529
C21-O22: 1.431
C21-C23: 1.517
C23-C5: 1.523
C20:C11: 1.374
C19:C14: 1.415

angle: value (degrees)
C1-O2-C3: 114.4
O2-C3-O4: 123.1
O2-C3-C5: 111.3
O4-C3-C5: 125.6
C3-C5-C6: 109.5
C3-C5-C23: 110.7
C6-C5-C23: 110.5
C5-C6-C7: 110.4
C6-C7-C8: 111.5
C7-C8-C9: 111.4
C7-C8-C21: 110.9
C9-C8-C21: 111.0
C8-C9-N10: 112.9
C9-N10-C11: 121.4

## COC(=O)[C@H]1CC[C@@H](CNc2cnc3ncccc3c2)[C@@H](O)C1

bond: length (Å)
C1-O2: 1.429
O2-C3: 1.340
C3=O4: 1.208
C3-C5: 1.516
C5-C6: 1.526
C6-C7: 1.525
C7-C8: 1.529
C8-C9: 1.532
C9-N10: 1.484
N10-C11: 1.433
C11:C12: 1.419
C12:N13: 1.311
N13:C14: 1.360
C14:N15: 1.359
N15:C16: 1.313
C16:C17: 1.415
C17:C18: 1.367
C18:C19: 1.414
C19:C20: 1.411
C8-C21: 1.534
C21-O22: 1.421
C21-C23: 1.519
C23-C5: 1.534
C20:C11: 1.368
C19:C14: 1.416

angle: value (degrees)
C1-O2-C3: 114.5
O2-C3-O4: 123.1
O2-C3-C5: 110.9
O4-C3-C5: 126.0
C3-C5-C6: 111.9
C3-C5-C23: 112.0
C6-C5-C23: 110.3
C5-C6-C7: 111.8
C6-C7-C8: 112.1
C7-C8-C9: 113.7
C7-C8-C21: 112.4
C9-C8-C21: 112.5
C8-C9-N10: 115.3
C9-N10-C11: 115.8

## C(=C\c1nnns1)/c1ccc2c(c1)CCC2

bond: length (Å)
C1=C2: 1.344
C2-C3: 1.448
C3:N4: 1.318
N4:N5: 1.352
N5:N6: 1.276
N6:S7: 1.685
C1-C8: 1.460
C8:C9: 1.400
C9:C10: 1.392
C10:C11: 1.386
C11:C12: 1.399
C12:C13: 1.382
C12-C14: 1.507
C14-C15: 1.539
C15-C16: 1.539
S7:C3: 1.705
C13:C8: 1.403
C16-C11: 1.506

angle: value (degrees)
C2-C1-C8: 126.5
C1-C2-C3: 123.7
C2-C3-N4: 121.8
C2-C3-S7: 127.3
N4-C3-S7: 110.9
C3-N4-N5: 111.7
N4-N5-N6: 116.3
N5-N6-S7: 110.8
N6-S7-C3: 90.4
C1-C8-C9: 118.3
C1-C8-C13: 122.6
C9-C8-C13: 119.1
C8-C9-C10: 121.4
C9-C10-C11: 118.9

## C#Cc1ccc(OC)cn1

bond: length (Å)
C1#C2: 1.206
C2-C3: 1.435
C3:C4: 1.401
C4:C5: 1.379
C5:C6: 1.394
C6-O7: 1.354
O7-C8: 1.418
C6:C9: 1.395
C9:N10: 1.335
N10:C3: 1.335

angle: value (degrees)
C1-C2-C3: 178.2
C2-C3-C4: 120.0
C2-C3-N10: 117.5
C4-C3-N10: 122.5
C3-C4-C5: 119.1
C4-C5-C6: 118.7
C5-C6-O7: 116.7
C5-C6-C9: 118.4
O7-C6-C9: 124.9
C6-O7-C8: 116.8
C6-C9-N10: 123.1
C9-N10-C3: 118.2